## Vibrations (calculated, isolated molecules, harmonic)

### CC(C)c1c[nH]c(C(C)C)n1, C9H16N2

Frequencies (harmonic, cm-1): 14, 50, 99, 127, 181, 224, 228, 245, 267, 279, 308, 334, 388, 437, 462, 487, 524, 616, 683, 701, 752, 762, 897, 909, 933, 934, 976, 978, 994, 1002, 1104, 1106, 1115, 1142, 1148, 1188, 1190, 1232, 1266, 1324, 1339, 1349, 1381, 1398, 1401, 1408, 1417, 1419, 1490, 1492, 1496, 1498, 1500, 1507, 1508, 1516, 1520, 1578, 1611, 3024, 3024, 3028, 3031, 3035, 3041, 3099, 3104, 3112, 3113, 3119, 3121, 3129, 3131, 3279, 3674
Zero-point energy: 6.540 eV
Entropy at 298.15 K (vibrations below 60 cm^-1 counted as 60): 450.0 J/(mol K)
Rotational constants (GHz): 2.254, 0.607, 0.552

### Brc1cncc(Cc2ccccc2)c1, C12H10BrN

Frequencies (harmonic, cm-1): 12, 21, 47, 152, 158, 203, 254, 304, 317, 355, 410, 442, 470, 495, 563, 628, 630, 679, 711, 718, 768, 830, 860, 875, 898, 928, 941, 951, 970, 988, 1007, 1019, 1038, 1050, 1100, 1121, 1166, 1173, 1196, 1200, 1231, 1245, 1248, 1318, 1337, 1356, 1366, 1454, 1466, 1483, 1492, 1534, 1599, 1627, 1634, 1654, 3039, 3082, 3162, 3170, 3171, 3188, 3190, 3193, 3198, 3209
Zero-point energy: 5.102 eV
Entropy at 298.15 K (vibrations below 60 cm^-1 counted as 60): 458.3 J/(mol K)
Rotational constants (GHz): 0.815, 0.279, 0.229